Calculated bond strengths (gas phase, 298.15 K, machine-learned potential, ±0.02 eV)

**C=CC1CC1c1ccc(F)cc1**

{"bond": "C-H", "radicals_formed": "C=C[C]1CC1c1ccc(F)cc1 + [H]", "bond_dissociation_enthalpy_ev": 4.107}
{"bond": "C-H", "radicals_formed": "C=CC1C[C]1c1ccc(F)cc1 + [H]", "bond_dissociation_enthalpy_ev": 4.192}
{"bond": "C-H", "radicals_formed": "C=[C]C1CC1c1ccc(F)cc1 + [H]", "bond_dissociation_enthalpy_ev": 4.624}
{"bond": "C-H", "radicals_formed": "C=CC1[CH]C1c1ccc(F)cc1 + [H]", "bond_dissociation_enthalpy_ev": 4.714}
{"bond": "C-C", "radicals_formed": "[CH]=C + Fc1ccc(C2[CH]C2)cc1", "bond_dissociation_enthalpy_ev": 4.749}
{"bond": "C-H", "radicals_formed": "[CH]=CC1CC1c1ccc(F)cc1 + [H]", "bond_dissociation_enthalpy_ev": 4.835}
{"bond": "C-C", "radicals_formed": "C=CC1[CH]C1 + Fc1cc[c]cc1", "bond_dissociation_enthalpy_ev": 4.869}
{"bond": "C-H", "radicals_formed": "C=CC1CC1c1[c]cc(F)cc1 + [H]", "bond_dissociation_enthalpy_ev": 4.876}
{"bond": "C-H", "radicals_formed": "C=CC1CC1c1c[c]c(F)cc1 + [H]", "bond_dissociation_enthalpy_ev": 4.984}
{"bond": "C-F", "radicals_formed": "C=CC1CC1c1cc[c]cc1 + [F]", "bond_dissociation_enthalpy_ev": 5.480}

**C=CC1CC1c1ccc([N+](=O)[O-])cc1**

{"bond": "C-N", "radicals_formed": "C=CC1CC1c1cc[c]cc1 + O=[N+][O-]", "bond_dissociation_enthalpy_ev": 3.214}
{"bond": "C-H", "radicals_formed": "C=C[C]1CC1c1ccc([N+](=O)[O-])cc1 + [H]", "bond_dissociation_enthalpy_ev": 4.108}
{"bond": "C-H", "radicals_formed": "C=CC1C[C]1c1ccc([N+](=O)[O-])cc1 + [H]", "bond_dissociation_enthalpy_ev": 4.154}
{"bond": "C-H", "radicals_formed": "C=[C]C1CC1c1ccc([N+](=O)[O-])cc1 + [H]", "bond_dissociation_enthalpy_ev": 4.619}
{"bond": "C-H", "radicals_formed": "C=CC1[CH]C1c1ccc([N+](=O)[O-])cc1 + [H]", "bond_dissociation_enthalpy_ev": 4.693}
{"bond": "C-C", "radicals_formed": "[CH]=C + O=[N+]([O-])c1ccc(C2[CH]C2)cc1", "bond_dissociation_enthalpy_ev": 4.741}
{"bond": "C-H", "radicals_formed": "[CH]=CC1CC1c1ccc([N+](=O)[O-])cc1 + [H]", "bond_dissociation_enthalpy_ev": 4.843}
{"bond": "C-C", "radicals_formed": "C=CC1[CH]C1 + O=[N+]([O-])c1cc[c]cc1", "bond_dissociation_enthalpy_ev": 4.889}
{"bond": "C-H", "radicals_formed": "C=CC1CC1c1[c]cc([N+](=O)[O-])cc1 + [H]", "bond_dissociation_enthalpy_ev": 4.890}
{"bond": "C-H", "radicals_formed": "C=CC1CC1c1c[c]c([N+](=O)[O-])cc1 + [H]", "bond_dissociation_enthalpy_ev": 4.952}

**C=CC1CC1c1ccccc1**

{"bond": "C-H", "radicals_formed": "C=C[C]1CC1c1ccccc1 + [H]", "bond_dissociation_enthalpy_ev": 4.189}
{"bond": "C-H", "radicals_formed": "C=CC1C[C]1c1ccccc1 + [H]", "bond_dissociation_enthalpy_ev": 4.190}
{"bond": "C-H", "radicals_formed": "C=[C]C1CC1c1ccccc1 + [H]", "bond_dissociation_enthalpy_ev": 4.616}
{"bond": "C-H", "radicals_formed": "C=CC1[CH]C1c1ccccc1 + [H]", "bond_dissociation_enthalpy_ev": 4.674}
{"bond": "C-C", "radicals_formed": "[CH]=C + [CH]1CC1c1ccccc1", "bond_dissociation_enthalpy_ev": 4.745}
{"bond": "C-C", "radicals_formed": "C=CC1[CH]C1 + [c]1ccccc1", "bond_dissociation_enthalpy_ev": 4.836}
{"bond": "C-H", "radicals_formed": "[CH]=CC1CC1c1ccccc1 + [H]", "bond_dissociation_enthalpy_ev": 4.853}
{"bond": "C-H", "radicals_formed": "C=CC1CC1c1[c]cccc1 + [H]", "bond_dissociation_enthalpy_ev": 4.865}
{"bond": "C-H", "radicals_formed": "C=CC1CC1c1c[c]ccc1 + [H]", "bond_dissociation_enthalpy_ev": 4.870}
{"bond": "C-H", "radicals_formed": "C=CC1CC1c1cc[c]cc1 + [H]", "bond_dissociation_enthalpy_ev": 4.888}

**C=CC1CC1c1cccs1**

{"bond": "C-H", "radicals_formed": "C=CC1C[C]1c1cccs1 + [H]", "bond_dissociation_enthalpy_ev": 4.086}
{"bond": "C-H", "radicals_formed": "C=C[C]1CC1c1cccs1 + [H]", "bond_dissociation_enthalpy_ev": 4.117}
{"bond": "C-H", "radicals_formed": "C=[C]C1CC1c1cccs1 + [H]", "bond_dissociation_enthalpy_ev": 4.646}
{"bond": "C-H", "radicals_formed": "C=CC1[CH]C1c1cccs1 + [H]", "bond_dissociation_enthalpy_ev": 4.709}
{"bond": "C-C", "radicals_formed": "[CH]=C + [CH]1CC1c1cccs1", "bond_dissociation_enthalpy_ev": 4.768}
{"bond": "C-H", "radicals_formed": "[CH]=CC1CC1c1cccs1 + [H]", "bond_dissociation_enthalpy_ev": 4.849}
{"bond": "C-H", "radicals_formed": "C=CC1CC1c1c[c]cs1 + [H]", "bond_dissociation_enthalpy_ev": 4.993}
{"bond": "C-H", "radicals_formed": "C=CC1CC1c1[c]ccs1 + [H]", "bond_dissociation_enthalpy_ev": 5.007}
{"bond": "C-C", "radicals_formed": "C=CC1[CH]C1 + [c]1cccs1", "bond_dissociation_enthalpy_ev": 5.054}
{"bond": "C-H", "radicals_formed": "C=CC1CC1c1cc[c]s1 + [H]", "bond_dissociation_enthalpy_ev": 5.087}

**C=CC=CC1CC1c1ccc(C#N)cc1**

{"bond": "C-H", "radicals_formed": "C=CC=C[C]1CC1c1ccc(C#N)cc1 + [H]", "bond_dissociation_enthalpy_ev": 3.986}
{"bond": "C-H", "radicals_formed": "C=CC=CC1C[C]1c1ccc(C#N)cc1 + [H]", "bond_dissociation_enthalpy_ev": 4.200}
{"bond": "C-H", "radicals_formed": "C=[C]C=CC1CC1c1ccc(C#N)cc1 + [H]", "bond_dissociation_enthalpy_ev": 4.416}
{"bond": "C-H", "radicals_formed": "C=C[C]=CC1CC1c1ccc(C#N)cc1 + [H]", "bond_dissociation_enthalpy_ev": 4.520}
{"bond": "C-H", "radicals_formed": "C=CC=CC1[CH]C1c1ccc(C#N)cc1 + [H]", "bond_dissociation_enthalpy_ev": 4.724}
{"bond": "C-H", "radicals_formed": "C=CC=[C]C1CC1c1ccc(C#N)cc1 + [H]", "bond_dissociation_enthalpy_ev": 4.727}
{"bond": "C-C", "radicals_formed": "[CH]=CC=C + N#Cc1ccc(C2[CH]C2)cc1", "bond_dissociation_enthalpy_ev": 4.862}
{"bond": "C-H", "radicals_formed": "[CH]=CC=CC1CC1c1ccc(C#N)cc1 + [H]", "bond_dissociation_enthalpy_ev": 4.880}
{"bond": "C-H", "radicals_formed": "C=CC=CC1CC1c1[c]cc(C#N)cc1 + [H]", "bond_dissociation_enthalpy_ev": 4.885}
{"bond": "C-C", "radicals_formed": "C=CC=CC1[CH]C1 + N#Cc1cc[c]cc1", "bond_dissociation_enthalpy_ev": 4.924}
{"bond": "C-H", "radicals_formed": "C=CC=CC1CC1c1c[c]c(C#N)cc1 + [H]", "bond_dissociation_enthalpy_ev": 4.955}
{"bond": "C-C", "radicals_formed": "[CH]=C + [CH]=CC1CC1c1ccc(C#N)cc1", "bond_dissociation_enthalpy_ev": 5.092}
{"bond": "C-C", "radicals_formed": "C=CC=CC1CC1c1cc[c]cc1 + [C]#N", "bond_dissociation_enthalpy_ev": 5.839}

**C=CCC1CC1C=CC(F)(F)F**

{"bond": "C-C", "radicals_formed": "[CH2]C=C + FC(F)(F)C=CC1[CH]C1", "bond_dissociation_enthalpy_ev": 3.641}
{"bond": "C-H", "radicals_formed": "C=C[CH]C1CC1C=CC(F)(F)F + [H]", "bond_dissociation_enthalpy_ev": 3.643}
{"bond": "C-H", "radicals_formed": "C=CCC1C[C]1C=CC(F)(F)F + [H]", "bond_dissociation_enthalpy_ev": 4.153}
{"bond": "C-C", "radicals_formed": "[CH]=C + [CH2]C1CC1C=CC(F)(F)F", "bond_dissociation_enthalpy_ev": 4.238}
{"bond": "C-H", "radicals_formed": "C=CC[C]1CC1C=CC(F)(F)F + [H]", "bond_dissociation_enthalpy_ev": 4.585}
{"bond": "C-H", "radicals_formed": "C=[C]CC1CC1C=CC(F)(F)F + [H]", "bond_dissociation_enthalpy_ev": 4.683}
{"bond": "C-H", "radicals_formed": "C=CCC1CC1[C]=CC(F)(F)F + [H]", "bond_dissociation_enthalpy_ev": 4.691}
{"bond": "C-H", "radicals_formed": "C=CCC1[CH]C1C=CC(F)(F)F + [H]", "bond_dissociation_enthalpy_ev": 4.752}
{"bond": "C-C", "radicals_formed": "[CH]=CC1CC1CC=C + F[C](F)F", "bond_dissociation_enthalpy_ev": 4.817}
{"bond": "C-H", "radicals_formed": "[CH]=CCC1CC1C=CC(F)(F)F + [H]", "bond_dissociation_enthalpy_ev": 4.821}
{"bond": "C-C", "radicals_formed": "C=CCC1[CH]C1 + [CH]=CC(F)(F)F", "bond_dissociation_enthalpy_ev": 4.923}
{"bond": "C-H", "radicals_formed": "C=CCC1CC1C=[C]C(F)(F)F + [H]", "bond_dissociation_enthalpy_ev": 4.949}
{"bond": "C-F", "radicals_formed": "C=CCC1CC1C=C[C](F)F + [F]", "bond_dissociation_enthalpy_ev": 5.040}